Dissociation curves of Cc1cnc[nH]1 and c1ccsc1, N···S, computed (gas phase, molecules kept rigid in the shapes that they have in contact, zero with the same shapes far apart, from a machine-learned potential, ±0.4 kJ/mol)

{"distance_angstrom": 3.20, "interaction_energy_kj_per_mol": -12.5}
{"distance_angstrom": 3.40, "interaction_energy_kj_per_mol": -20.4}
{"distance_angstrom": 3.60, "interaction_energy_kj_per_mol": -22.2}
{"distance_angstrom": 3.80, "interaction_energy_kj_per_mol": -21.1}
{"distance_angstrom": 4.00, "interaction_energy_kj_per_mol": -18.8}
{"distance_angstrom": 4.30, "interaction_energy_kj_per_mol": -15.0}
{"distance_angstrom": 4.60, "interaction_energy_kj_per_mol": -11.6}
{"distance_angstrom": 5.10, "interaction_energy_kj_per_mol": -7.4}
{"distance_angstrom": 5.60, "interaction_energy_kj_per_mol": -4.7}
{"distance_angstrom": 6.60, "interaction_energy_kj_per_mol": -2.1}
{"distance_angstrom": 7.60, "interaction_energy_kj_per_mol": -1.0}
{"distance_angstrom": 9.60, "interaction_energy_kj_per_mol": -0.3}